## Computed conformers (isolated molecules, atoms numbered as in the SMILES, hydrogens last, from a machine-learned potential, ±0.4 kJ/mol)

### CO[C@H]1COC[C@@H](C(F)(F)C(=O)OCO)C[C@H]1S(C)(=O)=O

conformer	shape	relative energy (kJ/mol)
1	C1-O2-C3-C4 61°; C6-C7-C8-F9 68°; C7-C8-C11-O12 64°; C8-C11-O13-C14 173°; C11-O13-C14-O15 68°; hydrogen bond O15-H···O12 2.24 Å	0.00
2	C1-O2-C3-C4 155°; C6-C7-C8-F9 -170°; C7-C8-C11-O12 104°; C8-C11-O13-C14 175°; C11-O13-C14-O15 69°; hydrogen bond O15-H···O12 2.27 Å	2.47
3	C1-O2-C3-C4 82°; C6-C7-C8-F9 177°; C7-C8-C11-O12 -21°; C8-C11-O13-C14 178°; C11-O13-C14-O15 -67°; hydrogen bond O15-H···O12 2.26 Å	3.23
4	C1-O2-C3-C4 157°; C6-C7-C8-F9 -180°; C7-C8-C11-O12 -61°; C8-C11-O13-C14 -178°; C11-O13-C14-O15 -68°; hydrogen bond O15-H···O12 2.26 Å	3.90
5	C1-O2-C3-C4 158°; C6-C7-C8-F9 -62°; C7-C8-C11-O12 -120°; C8-C11-O13-C14 -179°; C11-O13-C14-O15 -67°; hydrogen bond O15-H···O12 2.26 Å	4.12

### CO[C@H]1COC[C@@H](C(F)(F)C(=O)OCO)C[C@@H]1S(C)(=O)=O

conformer	shape	relative energy (kJ/mol)
1	C1-O2-C3-C4 -53°; C6-C7-C8-F9 -72°; C7-C8-C11-O12 -108°; C8-C11-O13-C14 -166°; C11-O13-C14-O15 83°; hydrogen bond O15-H···O20 1.90 Å	0.00
2	C1-O2-C3-C4 53°; C6-C7-C8-F9 -44°; C7-C8-C11-O12 82°; C8-C11-O13-C14 172°; C11-O13-C14-O15 69°; hydrogen bond O15-H···O12 2.24 Å	13.21
3	C1-O2-C3-C4 95°; C6-C7-C8-F9 -56°; C7-C8-C11-O12 -119°; C8-C11-O13-C14 -172°; C11-O13-C14-O15 -69°; hydrogen bond O15-H···O12 2.26 Å	13.43
4	C1-O2-C3-C4 69°; C6-C7-C8-F9 180°; C7-C8-C11-O12 89°; C8-C11-O13-C14 170°; C11-O13-C14-O15 70°; hydrogen bond O15-H···O12 2.23 Å	17.66
5	C1-O2-C3-C4 84°; C6-C7-C8-F9 -174°; C7-C8-C11-O12 -74°; C8-C11-O13-C14 -177°; C11-O13-C14-O15 69°	17.77

### CO[C@H]1COC[C@H]1Nc1cccc2nccnc12

conformer	shape	relative energy (kJ/mol)
1	C1-O2-C3-C4 171°; C6-C7-N8-C9 -83°; C7-N8-C9-C10 17°	0.00
2	C1-O2-C3-C4 81°; C6-C7-N8-C9 -71°; C7-N8-C9-C10 -13°	0.35
3	C1-O2-C3-C4 152°; C6-C7-N8-C9 -69°; C7-N8-C9-C10 -15°	1.76
4	C1-O2-C3-C4 83°; C6-C7-N8-C9 -176°; C7-N8-C9-C10 24°	2.79
5	C1-O2-C3-C4 -44°; C6-C7-N8-C9 -79°; C7-N8-C9-C10 14°	8.22

### CO[C@H]1COCC[C@@H]1NC(C)=O

conformer	shape	relative energy (kJ/mol)
1	C1-O2-C3-C4 74°; C7-C8-N9-C10 73°; C8-N9-C10-C11 169°; O2 on C3 equatorial; N9 on C8 equatorial	0.00
2	C1-O2-C3-C4 85°; C7-C8-N9-C10 -67°; C8-N9-C10-C11 -170°; O2 on C3 equatorial; N9 on C8 equatorial	4.48
3	C1-O2-C3-C4 -72°; C7-C8-N9-C10 78°; C8-N9-C10-C11 172°; O2 on C3 equatorial; N9 on C8 equatorial	5.03
4	C1-O2-C3-C4 154°; C7-C8-N9-C10 160°; C8-N9-C10-C11 179°; O2 on C3 axial; N9 on C8 axial	7.15

### CO[C@H]1COCS1

conformer	shape	relative energy (kJ/mol)
1	C1-O2-C3-C4 178°	0.00
2	C1-O2-C3-C4 173°	1.03
3	C1-O2-C3-C4 -56°	2.24
4	C1-O2-C3-C4 -71°	11.92
5	C1-O2-C3-C4 84°	12.27

### CO[C@H]1COCS[C@H]1C(N)=O

conformer	shape	relative energy (kJ/mol)
1	C1-O2-C3-C4 83°; S7-C8-C9-N10 -162°; C8-C9-N10-H21 -169°; O2 on C3 equatorial; C9 on C8 axial; hydrogen bond N10-H···O2 2.15 Å	0.00
2	C1-O2-C3-C4 155°; S7-C8-C9-N10 173°; C8-C9-N10-H21 -174°; O2 on C3 equatorial; C9 on C8 axial; hydrogen bond N10-H···O2 1.96 Å	1.10
3	C1-O2-C3-C4 164°; S7-C8-C9-N10 -107°; C8-C9-N10-H21 170°; O2 on C3 equatorial; C9 on C8 axial	1.12
4	C1-O2-C3-C4 61°; S7-C8-C9-N10 30°; C8-C9-N10-H21 170°; O2 on C3 axial; C9 on C8 equatorial	2.46
5	C1-O2-C3-C4 95°; S7-C8-C9-N10 -28°; C8-C9-N10-H21 -180°; O2 on C3 axial; C9 on C8 equatorial	5.92